# Tautomers, calculated (gas phase, 298.15 K, from a machine-learned potential, ±0.03 eV)

tautomer A: tautomer B; ΔH (A to B) (eV); ΔG (A to B) (eV); B at equilibrium (%)
- N#CCOC(O)=C(O)C1CC1: N#CCOC(=O)C(O)C1CC1; -1.028; -1.015; >99
- N#CCOC(O)C(O)=C1CC1: N#CCOC(=O)C(O)C1CC1; -1.368; -1.346; >99
- N#CCOC(O)C(=O)C1CC1: N#CCOC(=O)C(O)C1CC1; -0.331; -0.325; >99
- C=C(O)NC(C)(C)CC#N: CC(=O)NC(C)(C)CC#N; -1.191; -1.238; >99
- CC(O)=NC(C)(C)CC#N: CC(=O)NC(C)(C)CC#N; -0.709; -0.727; >99
- OC(CCNc1cnncn1)=C1CCCC2=NNSC2=N1: O=C(CCNc1cnncn1)C1CCCc2nnsc2N1; -0.775; -0.749; >99
- OC(=CCN=c1cnnc[nH]1)C1CCCc2nnsc2N1: O=C(CCNc1cnncn1)C1CCCc2nnsc2N1; -0.907; -0.909; >99
- OC(=CCNc1cnncn1)C1CCCc2nnsc2N1: O=C(CCNc1cnncn1)C1CCCc2nnsc2N1; -0.477; -0.488; >99
- OC(CCNc1cnncn1)C1=CCCc2nnsc2N1: O=C(CCNc1cnncn1)C1CCCc2nnsc2N1; -0.430; -0.404; >99
- COC(=O)CN(C)C(O)=CC(C)(C)C: COC(=O)CN(C)C(=O)CC(C)(C)C; -1.126; -1.140; >99
- COC(O)=CN(C)C(O)=CC(C)(C)C: COC(=O)CN(C)C(=O)CC(C)(C)C; -2.216; -2.201; >99
- COC(O)=CN(C)C(=O)CC(C)(C)C: COC(=O)CN(C)C(=O)CC(C)(C)C; -0.984; -0.987; >99